# Bond strengths (computed, gas phase, 298.15 K, ±0.5 kcal/mol)

## COC(=O)c1ccc2ccc(O)nc2c1

| bond | radicals formed | bond dissociation enthalpy (kcal/mol) |
| --- | --- | --- |
| C-O | [CH3] + [O]C(=O)c1ccc2ccc(O)nc2c1 | 87.9 |
| C-O | C[O] + O=[C]c1ccc2ccc(O)nc2c1 | 100.6 |
| C-C | CO[C]=O + Oc1ccc2cc[c]cc2n1 | 107.6 |
| C-O | COC(=O)c1ccc2cc[c]nc2c1 + [OH] | 115.2 |
| C-H | [CH2]OC(=O)c1ccc2ccc(O)nc2c1 + [H] | 99.2 |
| C-H | COC(=O)c1[c]cc2ccc(O)nc2c1 + [H] | 114.6 |
| C-H | COC(=O)c1c[c]c2ccc(O)nc2c1 + [H] | 113.1 |
| C-H | COC(=O)c1ccc2[c]cc(O)nc2c1 + [H] | 113.2 |
| C-H | COC(=O)c1ccc2c[c]c(O)nc2c1 + [H] | 114.8 |
| O-H | COC(=O)c1ccc2ccc([O])nc2c1 + [H] | 97.8 |
| C-H | COC(=O)c1[c]c2nc(O)ccc2cc1 + [H] | 115.8 |

## CC(C)(C)N1CC(F)(OCC(=O)OCS(C)(=O)=O)CS1

| bond | radicals formed | bond dissociation enthalpy (kcal/mol) |
| --- | --- | --- |
| C-C | [CH3] + C[C](C)N1CC(F)(OCC(=O)OCS(C)(=O)=O)CS1 | 84.2 |
| C-N | C[C](C)C + CS(=O)(=O)COC(=O)COC1(F)C[N]SC1 | 62.5 |
| C-F | CC(C)(C)N1C[C](OCC(=O)OCS(C)(=O)=O)CS1 + [F] | 117.3 |
| C-O | CC(C)(C)N1C[C](F)CS1 + CS(=O)(=O)COC(=O)C[O] | 95.6 |
| C-O | CC(C)(C)N1CC([O])(F)CS1 + [CH2]C(=O)OCS(C)(=O)=O | 72.2 |
| C-C | [CH2]OC1(F)CSN(C(C)(C)C)C1 + CS(=O)(=O)CO[C]=O | 90.7 |
| C-O | CC(C)(C)N1CC(F)(OC[C]=O)CS1 + CS(=O)(=O)C[O] | 100.3 |
| C-O | CC(C)(C)N1CC(F)(OCC([O])=O)CS1 + [CH2]S(C)(=O)=O | 89.4 |
| C-S | [CH2]OC(=O)COC1(F)CSN(C(C)(C)C)C1 + C[S](=O)=O | 67.8 |
| C-S | CC(C)(C)N1CC(F)(OCC(=O)OC[S](=O)=O)CS1 + [CH3] | 72.2 |
| C-H | [CH2]C(C)(C)N1CC(F)(OCC(=O)OCS(C)(=O)=O)CS1 + [H] | 101.2 |
| C-H | CC(C)(C)N1[CH]C(F)(OCC(=O)OCS(C)(=O)=O)CS1 + [H] | 91.8 |
| C-H | CC(C)(C)N1CC(F)(O[CH]C(=O)OCS(C)(=O)=O)CS1 + [H] | 88.7 |
| C-H | CC(C)(C)N1CC(F)(OCC(=O)O[CH]S(C)(=O)=O)CS1 + [H] | 100.3 |
| C-H | [CH2]S(=O)(=O)COC(=O)COC1(F)CSN(C(C)(C)C)C1 + [H] | 104.7 |
| C-H | CC(C)(C)N1CC(F)(OCC(=O)OCS(C)(=O)=O)[CH]S1 + [H] | 92.8 |

## NC(=O)CC(=O)C(=O)CCCO

| bond | radicals formed | bond dissociation enthalpy (kcal/mol) |
| --- | --- | --- |
| C-N | [NH2] + O=[C]CC(=O)C(=O)CCCO | 102.6 |
| C-C | N[C]=O + [CH2]C(=O)C(=O)CCCO | 84.2 |
| C-C | [CH2]C(N)=O + O=[C]C(=O)CCCO | 84.3 |
| C-C | NC(=O)C[C]=O + O=[C]CCCO | 78.4 |
| C-C | NC(=O)CC(=O)[C]=O + [CH2]CCO | 88.1 |
| C-C | [CH2]C(=O)C(=O)CC(N)=O + [CH2]CO | 88.2 |
| C-C | [CH2]CC(=O)C(=O)CC(N)=O + [CH2]O | 91.2 |
| C-O | [CH2]CCC(=O)C(=O)CC(N)=O + [OH] | 99.1 |
| N-H | [NH]C(=O)CC(=O)C(=O)CCCO + [H] | 114.4 |
| C-H | NC(=O)[CH]C(=O)C(=O)CCCO + [H] | 94.0 |
| C-H | NC(=O)CC(=O)C(=O)[CH]CCO + [H] | 92.9 |
| C-H | NC(=O)CC(=O)C(=O)C[CH]CO + [H] | 100.4 |
| C-H | NC(=O)CC(=O)C(=O)CC[CH]O + [H] | 94.9 |
| O-H | NC(=O)CC(=O)C(=O)CCC[O] + [H] | 109.0 |

## COCNC(=O)c1cccc(C(=O)O)c1

| bond | radicals formed | bond dissociation enthalpy (kcal/mol) |
| --- | --- | --- |
| C-O | [CH3] + [O]CNC(=O)c1cccc(C(=O)O)c1 | 84.5 |
| C-O | C[O] + [CH2]NC(=O)c1cccc(C(=O)O)c1 | 82.0 |
| C-N | [CH2]OC + [NH]C(=O)c1cccc(C(=O)O)c1 | 95.3 |
| C-N | COC[NH] + O=[C]c1cccc(C(=O)O)c1 | 97.5 |
| C-C | COCN[C]=O + O=C(O)c1c[c]ccc1 | 101.2 |
| C-C | COCNC(=O)c1c[c]ccc1 + O=[C]O | 107.0 |
| C-O | COCNC(=O)c1cccc([C]=O)c1 + [OH] | 110.0 |
| C-H | [CH2]OCNC(=O)c1cccc(C(=O)O)c1 + [H] | 96.9 |
| C-H | CO[CH]NC(=O)c1cccc(C(=O)O)c1 + [H] | 94.0 |
| N-H | COC[N]C(=O)c1cccc(C(=O)O)c1 + [H] | 107.9 |
| C-H | COCNC(=O)c1[c]ccc(C(=O)O)c1 + [H] | 115.2 |
| C-H | COCNC(=O)c1c[c]cc(C(=O)O)c1 + [H] | 113.2 |
| C-H | COCNC(=O)c1cc[c]c(C(=O)O)c1 + [H] | 114.1 |
| O-H | COCNC(=O)c1cccc(C([O])=O)c1 + [H] | 110.1 |
| C-H | COCNC(=O)c1[c]c(C(=O)O)ccc1 + [H] | 111.8 |

## CC(=O)c1cccs1

| bond | radicals formed | bond dissociation enthalpy (kcal/mol) |
| --- | --- | --- |
| C-C | [CH3] + O=[C]c1cccs1 | 85.1 |
| C-C | C[C]=O + [c]1cccs1 | 104.1 |
| C-H | [CH2]C(=O)c1cccs1 + [H] | 96.7 |
| C-H | CC(=O)c1[c]ccs1 + [H] | 115.2 |
| C-H | CC(=O)c1c[c]cs1 + [H] | 115.6 |
| C-H | CC(=O)c1cc[c]s1 + [H] | 117.3 |

## NC(=O)c1coc(S)n1

| bond | radicals formed | bond dissociation enthalpy (kcal/mol) |
| --- | --- | --- |
| C-N | [NH2] + O=[C]c1coc(S)n1 | 103.2 |
| C-C | N[C]=O + Sc1n[c]co1 | 110.1 |
| C-S | NC(=O)c1co[c]n1 + [SH] | 94.0 |
| N-H | [NH]C(=O)c1coc(S)n1 + [H] | 115.6 |
| C-H | NC(=O)c1[c]oc(S)n1 + [H] | 123.5 |
| S-H | NC(=O)c1coc([S])n1 + [H] | 80.3 |

## CCC1CCC=CC1CCl

| bond | radicals formed | bond dissociation enthalpy (kcal/mol) |
| --- | --- | --- |
| C-C | [CH3] + [CH2]C1CCC=CC1CCl | 88.8 |
| C-C | [CH2]C + ClCC1[CH]CCC=C1 | 87.4 |
| C-C | CCC1[CH]C=CCC1 + [CH2]Cl | 72.5 |
| C-Cl | [CH2]C1C=CCCC1CC + [Cl] | 85.6 |
| C-H | [CH2]CC1CCC=CC1CCl + [H] | 101.0 |
| C-H | C[CH]C1CCC=CC1CCl + [H] | 98.0 |
| C-H | CC[C]1CCC=CC1CCl + [H] | 97.3 |
| C-H | CCC1[CH]CC=CC1CCl + [H] | 98.8 |
| C-H | CCC1C[CH]C=CC1CCl + [H] | 84.1 |
| C-H | CCC1CC[C]=CC1CCl + [H] | 109.2 |
| C-H | CCC1CCC=[C]C1CCl + [H] | 109.4 |
| C-H | CCC1CCC=C[C]1CCl + [H] | 82.3 |
| C-H | CCC1CCC=CC1[CH]Cl + [H] | 97.5 |

## CC(=O)Nc1cncc(C#N)c1

| bond | radicals formed | bond dissociation enthalpy (kcal/mol) |
| --- | --- | --- |
| C-C | [CH3] + N#Cc1cncc(N[C]=O)c1 | 89.4 |
| C-N | C[C]=O + N#Cc1cncc([NH])c1 | 84.7 |
| C-N | CC([NH])=O + N#Cc1c[c]cnc1 | 110.5 |
| C-C | CC(=O)Nc1c[c]cnc1 + [C]#N | 132.4 |
| C-H | [CH2]C(=O)Nc1cncc(C#N)c1 + [H] | 98.1 |
| N-H | CC(=O)[N]c1cncc(C#N)c1 + [H] | 98.9 |
| C-H | CC(=O)Nc1[c]ncc(C#N)c1 + [H] | 106.5 |
| C-H | CC(=O)Nc1cn[c]c(C#N)c1 + [H] | 109.9 |
| C-H | CC(=O)Nc1[c]c(C#N)cnc1 + [H] | 114.5 |